Computed acidities of Oc1cc(Br)n[nH]1 (isolated molecules, 298.15 K, ±1.8 kJ/mol)

| ion formed | atom | deprotonation enthalpy (kJ/mol) |
| --- | --- | --- |
| [O-]c1cc(Br)n[nH]1 | O | 1383 |
| Oc1cc(Br)n[n-]1 | N | 1414 |